Calculated heats of reaction (gas phase, 298.15 K, from a machine-learned potential, ±0.6 kcal/mol):

reaction: type, reaction enthalpy (kcal/mol), Gibbs energy of reaction (kcal/mol), log10 K
CC(=O)C(O)(O)CBr + [H][H] ⇌ CC(O)C(O)(O)CBr: hydrogenation of the C=O bond, -17.8, -8.1, 6.0
CC(=O)C(O)(O)CBr + NO ⇌ CC(=NO)C(O)(O)CBr + O: oxime formation, -10.4, -9.0, 6.6
CC(=O)C(O)(O)CBr + O ⇌ CC(O)(O)C(O)(O)CBr: hydration of the carbonyl group, -8.4, 4.2, -3.1
CC(=O)C(O)(O)CBr + CO ⇌ COC(C)(O)C(O)(O)CBr: addition of methanol to the carbonyl group, -10.5, 3.3, -2.4
CC(=O)NC(C)(O)O + O ⇌ CC(=O)O + CC(N)(O)O: hydrolysis of the C(=O)-N bond, 4.3, 2.9, -2.1
CC(=O)NC(C)(O)O + ClCl ⇌ CC(=O)NC(O)(O)CCl + Cl: chlorination of a saturated carbon, -26.9, -26.1, 19.2
CC(=O)NC(C)(O)O + C ⇌ CC + CC(=O)NC(O)O: exchange of groups with methane, 9.6, 8.3, -6.1
CC(=O)NC(C)(O)O + ClCl ⇌ CC(O)(O)NC(=O)CCl + Cl: chlorination of a saturated carbon, -26.3, -25.0, 18.3
CC(=O)OC(C)(O)O + O ⇌ CC(=O)O + CC(O)(O)O: hydrolysis of the C(=O)-O bond, 2.7, 0.2, -0.2
CC(=O)OC(C)(O)O + C ⇌ CC + CC(O)(O)OC=O: exchange of groups with methane, 10.7, 10.6, -7.8
CC(=O)OC(C)(O)O ⇌ C=C(O)OC(C)=O + O: loss of water, 25.4, 13.6, -10.0
CC(=O)OC(C)(O)O + ClCl ⇌ CC(=O)OC(O)(O)CCl + Cl: chlorination of a saturated carbon, -23.9, -23.5, 17.2
CC(C)(C)C(C)(O)O + C ⇌ CC + CC(C)C(C)(O)O: exchange of groups with methane, 3.9, 2.4, -1.8
CC(C)(C)C(C)(O)O + C ⇌ CC(C)(O)O + CC(C)C: exchange of groups with methane, 2.5, 0.8, -0.6
CC(C)(C)C(C)(O)O + ClCl ⇌ CC(C)(C)C(O)(O)CCl + Cl: chlorination of a saturated carbon, -27.6, -27.0, 19.8
CC(C)(C)C(C)(O)O + ClCl ⇌ CC(O)(O)C(C)(C)CCl + Cl: chlorination of a saturated carbon, -29.0, -28.1, 20.6
CC(C)(O)O ⇌ C=C(C)O + O: loss of water, 16.8, 5.0, -3.7
CC(C)(O)O + ClCl ⇌ CC(O)(O)CCl + Cl: chlorination of a saturated carbon, -27.6, -27.4, 20.1
CC(C)(O)O + C ⇌ CC + CC(O)O: exchange of groups with methane, 8.1, 6.5, -4.8
CC(C)C(C)(O)O + ClCl ⇌ CC(C)C(O)(O)CCl + Cl: chlorination of a saturated carbon, -27.7, -26.9, 19.7
CC(C)C(C)(O)O + C ⇌ CC + CC(C)C(O)O: exchange of groups with methane, 7.3, 6.0, -4.4
CC(C)C(C)(O)O + C ⇌ CC(C)(O)O + CCC: exchange of groups with methane, 3.1, 1.6, -1.2
CC(C)C(C)(O)O + ClCl ⇌ CC(CCl)C(C)(O)O + Cl: chlorination of a saturated carbon, -29.2, -28.3, 20.8